Bonds broken and formed, computed (gas phase, 298.15 K, bond dissociation enthalpies in kcal/mol, machine-learned potential, ±0.5 kcal/mol)

O=C1CCC(Cc2ccccc2)O1 + CCl -> C + O=C1CCC(Cl)(Cc2ccccc2)O1
Broken: H-C in O=C1CCC(Cc2ccccc2)O1 96.5, C-Cl in CCl 83.6
Formed: H-C in C 104.7, C-Cl in O=C1CCC(Cl)(Cc2ccccc2)O1 83.7
ΔH = 180.1 - 188.4 = -8.3 kcal/mol

O=C1CCC(Cl)O1 + ClCl -> Cl + O=C1CC(Cl)C(Cl)O1
Broken: H-C in O=C1CCC(Cl)O1 99.2, Cl-Cl in ClCl 57.8
Formed: H-Cl in Cl 103.0, C-Cl in O=C1CC(Cl)C(Cl)O1 81.6
ΔH = 157.0 - 184.6 = -27.6 kcal/mol